One bond to hydrogen stretched or pressed: calculated positions (Å) and forces (kJ/mol/Å, ±0.9); atoms in the order of the SMILES, hydrogens last

| molecule | bond | relaxed length (Å) | length (Å) | force on H, away from its neighbour (kJ/mol/Å) | energy above the relaxed shape (kJ/mol) |
| --- | --- | --- | --- | --- | --- |
| CN[C@H](CC(C)=O)C(=O)O | C1–H13 | 1.086 | 1.000 | 366.0 | 14.7 |
| C#C/C=C\N(C)C | C4–H10 | 1.083 | 0.954 | 637.8 | 36.4 |

**CN[C@H](CC(C)=O)C(=O)O**

Positions:
C1 -0.348 -2.556 0.760
N2 -0.224 -1.453 -0.194
C3 0.594 -0.368 0.336
C4 0.286 0.951 -0.358
C5 -1.084 1.507 -0.033
C6 -1.360 2.907 -0.503
O7 -1.910 0.857 0.574
C8 2.073 -0.678 0.089
O9 2.963 -0.114 0.662
O10 2.278 -1.592 -0.864
H11 -0.787 -2.236 1.709
H12 0.637 -2.976 0.962
H13 -0.918 -3.275 0.363
H14 -1.150 -1.089 -0.375
H15 0.465 -0.239 1.415
H16 1.041 1.690 -0.086
H17 0.351 0.829 -1.445
H18 -1.086 3.019 -1.552
H19 -0.743 3.604 0.066
H20 -2.408 3.148 -0.358
H21 1.380 -1.874 -1.134

Forces:
C1 196.3 247.9 140.2
N2 3.0 7.0 3.0
C3 -1.7 -1.7 -3.5
C4 0.9 -2.3 -1.4
C5 -2.3 -2.5 2.3
C6 -2.5 2.8 -0.4
O7 2.0 1.5 -1.4
C8 -7.2 -0.4 -1.5
O9 5.5 2.5 3.1
O10 2.0 -0.7 -1.5
H11 4.8 4.6 2.8
H12 4.5 4.2 2.8
H13 -208.8 -262.5 -146.4
H14 1.4 -1.0 0.4
H15 -0.2 0.0 0.7
H16 0.5 1.3 0.5
H17 0.1 0.6 0.4
H18 0.0 -0.1 0.4
H19 0.1 -0.7 -0.2
H20 2.2 -0.4 -0.5
H21 -0.7 0.1 0.5

**C#C/C=C\N(C)C**

Positions:
C1 2.308 -2.117 -0.848
C2 1.162 -1.741 -0.950
C3 -0.199 -1.385 -1.149
C4 -0.935 -0.432 -0.529
N5 -0.628 0.431 0.487
C6 0.744 0.597 0.918
C7 -1.431 1.632 0.584
H8 3.315 -2.434 -0.743
H9 -0.731 -1.973 -1.883
H10 -1.842 -0.354 -0.813
H11 0.746 1.160 1.850
H12 1.341 1.141 0.179
H13 1.206 -0.369 1.088
H14 -2.461 1.407 0.322
H15 -1.407 2.002 1.607
H16 -1.067 2.425 -0.079

Forces:
C1 1.0 -0.6 0.2
C2 -1.2 -1.5 -1.9
C3 13.3 -1.3 4.6
C4 579.0 -50.2 182.6
N5 19.9 -0.4 8.0
C6 -2.3 -0.9 2.8
C7 -0.8 -3.9 -4.2
H8 -0.4 0.5 -0.2
H9 -0.3 0.9 0.1
H10 -606.2 53.0 -191.0
H11 0.8 -0.6 -0.1
H12 1.1 1.0 -1.5
H13 -1.8 2.1 0.0
H14 -1.5 0.5 0.0
H15 -0.9 0.3 1.0
H16 0.2 1.2 -0.4